## Geometry of CCc1nnc(/N=C\N2CCC[C@]3(C#N)OCN[C@@H]23)n1CC, C14H21N7O (computed, gas phase, Å, at the energy minimum)

Rotational constants (GHz): 0.639, 0.144, 0.140

43
CCc1nnc(/N=C\N2CCC[C@]3(C#N)OCN[C@@H]23)n1CC
H 4.7213 -2.5143 1.9520
C -1.8000 2.8524 -0.0121
C 1.7235 -3.6821 -0.4130
H -2.8089 0.9483 -2.4503
H 0.3890 -4.3341 1.8806
H 0.0675 -0.4221 1.8102
H 4.9153 -3.4347 0.4306
N -0.9775 2.3386 -0.9775
C 2.3429 -1.6756 0.8669
C -3.8098 3.9713 0.9614
C 4.2284 -2.8622 1.0477
H -1.7315 3.2140 -2.6842
N 1.1261 1.2273 -0.9551
C -0.3737 -2.4422 1.1145
C -1.1496 2.3336 -2.4174
H -0.1590 2.4330 -2.8569
N -0.1211 1.9145 1.0072
C 1.9510 -3.1542 0.9572
H -3.1850 4.5779 1.6119
C 1.7286 0.1509 -0.5983
O 3.1266 -3.7186 1.4840
H -1.9461 1.0881 -3.9866
H 2.7013 -0.0182 -1.0456
H -0.6998 -0.5126 0.2418
N 1.3440 -0.8832 0.2055
H -4.0929 3.0819 1.5196
H 2.4492 -1.3401 1.9078
N 1.5973 -4.0753 -1.4937
H -4.7094 4.5309 0.7122
N 3.6753 -1.7431 0.3005
C -1.8255 1.0633 -2.9048
H -2.8143 4.4950 -0.8773
H -0.6406 -2.9018 0.1614
H 0.9294 -2.9223 2.7966
C 0.0419 -0.9880 0.8758
C -3.0583 3.5949 -0.3065
H -1.2748 -2.4268 1.7261
H 3.5971 -2.0131 -0.6762
N -1.3060 2.6147 1.1753
H -1.2216 0.1939 -2.6483
C 0.7018 -3.2951 1.7969
C 0.0415 1.7499 -0.2853
H -3.6936 2.9855 -0.9548